Acidities, computed (isolated molecules, 298.15 K, from a machine-learned potential, ±0.6 kcal/mol):

**CN(C)CC1CC(C)(C(N)=O)CCC1O**

| ion formed | atom | deprotonation enthalpy (kcal/mol) |
| --- | --- | --- |
| CN(C)CC1CC(C)(C([NH-])=O)CCC1O | N | 354.8 |
| CN(C)CC1CC(C)(C(N)=O)CCC1[O-] | O | 369.6 |

**CN(C)COc1cc(NOC(F)F)c(F)[nH]1**

| ion formed | atom | deprotonation enthalpy (kcal/mol) |
| --- | --- | --- |
| CN(C)COc1cc([N-]OC(F)F)c(F)[nH]1 | N | 357.4 |

**CN(C)C[Si](C)(C)C1CCCCNC1**

| ion formed | atom | deprotonation enthalpy (kcal/mol) |
| --- | --- | --- |
| CN(C)C[Si](C)(C)C1CCCC[N-]C1 | N | 387.1 |

**CN(C)C[Si](C)(C)c1ccc(C=CNC(=O)C2CCSC2)cc1**

| ion formed | atom | deprotonation enthalpy (kcal/mol) |
| --- | --- | --- |
| CN(C)C[Si](C)(C)c1ccc(C=C[N-]C(=O)C2CCSC2)cc1 | N | 339.0 |
| CN(C)C[Si](C)(C)c1ccc(C=CNC(=O)[C-]2CCSC2)cc1 | C | 357.1 |